**Conformers of C#C[C@@H]1C[C@@H](C(C)(C)C)CO1, calculated (isolated molecules, atoms numbered as in the SMILES, hydrogens last, ±0.004 eV)**

| conformer | shape | energy above the lowest (eV) |
| --- | --- | --- |
| 1 | C4-C5-C6-C7 -58° | 0.000 |
| 2 | C4-C5-C6-C7 -176° | 0.001 |